**Calculated proton affinities (gas phase, 298.15 K, from a machine-learned potential, ±0.02 eV)**

**CSc1ccnc(OC(C)=O)n1**

ion formed: atom | proton affinity (eV)
CSc1cc[nH+]c(OC(C)=O)n1: N | 9.781
CSc1ccnc(OC(C)=O)[nH+]1: N | 9.545
C[SH+]c1ccnc(OC(C)=O)n1: S | 8.290

**CSc1ccnc(S(C)(=O)=O)n1**

CSc1cc[nH+]c(S(C)(=O)=O)n1: N | 9.418
CSc1ccnc(S(C)(=O)=O)[nH+]1: N | 9.212
CSc1ccnc(S(C)(=O)=[OH+])n1: O | 8.784
C[SH+]c1ccnc(S(C)(=O)=O)n1: S | 8.017